**Conformers (computed, gas phase, atoms numbered as in the SMILES, hydrogens last, from a machine-learned potential, ±0.1 kcal/mol)**

C[C@@H]1CC[C@@H](CN)C[C@@H](NCc2ncc[nH]2)[C@H]1Br:

conformer: shape, relative energy (kcal/mol)
- 1: C4-C5-C6-N7 -170°; C5-C6-N7-H30 -63°; C8-C9-N10-C11 -178°; C9-N10-C11-C12 63°; N10-C11-C12-N13 -129°, 0.00
- 2: C4-C5-C6-N7 68°; C5-C6-N7-H30 -59°; C8-C9-N10-C11 -178°; C9-N10-C11-C12 63°; N10-C11-C12-N13 -128°, 0.45
- 3: C4-C5-C6-N7 -169°; C5-C6-N7-H30 -170°; C8-C9-N10-C11 -176°; C9-N10-C11-C12 166°; N10-C11-C12-N13 156°, 0.84
- 4: C4-C5-C6-N7 -59°; C5-C6-N7-H30 -56°; C8-C9-N10-C11 -176°; C9-N10-C11-C12 167°; N10-C11-C12-N13 155°, 1.44
- 5: C4-C5-C6-N7 67°; C5-C6-N7-H30 -168°; C8-C9-N10-C11 -81°; C9-N10-C11-C12 170°; N10-C11-C12-N13 155°, 3.02

C[C@@H]1CC[C@H](CN)C[C@@H](NCc2ncc[nH]2)[C@@H]1Br:

- 1: C4-C5-C6-N7 167°; C5-C6-N7-H30 75°; C8-C9-N10-C11 -75°; C9-N10-C11-C12 157°; N10-C11-C12-N13 101°; hydrogen bond N16-H···N7 2.05 Å, 0.00
- 2: C4-C5-C6-N7 69°; C5-C6-N7-H30 71°; C8-C9-N10-C11 -75°; C9-N10-C11-C12 -51°; N10-C11-C12-N13 143°, 1.84
- 3: C4-C5-C6-N7 70°; C5-C6-N7-H30 -65°; C8-C9-N10-C11 -82°; C9-N10-C11-C12 170°; N10-C11-C12-N13 154°, 4.14
- 4: C4-C5-C6-N7 59°; C5-C6-N7-H30 176°; C8-C9-N10-C11 -58°; C9-N10-C11-C12 -55°; N10-C11-C12-N13 -50°, 4.28
- 5: C4-C5-C6-N7 -70°; C5-C6-N7-H30 -57°; C8-C9-N10-C11 -60°; C9-N10-C11-C12 -176°; N10-C11-C12-N13 145°, 4.30

C[C@@H]1CC[C@H](CNc2ccon2)CN1:

- 1: C4-C5-C6-N7 -64°; C5-C6-N7-C8 103°; C6-N7-C8-C9 -168°; C1 on C2 equatorial; C6 on C5 axial; hydrogen bond N7-H···N14 2.16 Å, 0.00
- 2: C4-C5-C6-N7 63°; C5-C6-N7-C8 69°; C6-N7-C8-C9 -169°; C1 on C2 axial; C6 on C5 equatorial, 2.83
- 3: C4-C5-C6-N7 175°; C5-C6-N7-C8 -82°; C6-N7-C8-C9 -169°; C1 on C2 axial; C6 on C5 equatorial, 2.96
- 4: C4-C5-C6-N7 60°; C5-C6-N7-C8 61°; C6-N7-C8-C9 39°; C1 on C2 axial; C6 on C5 equatorial, 3.16
- 5: C4-C5-C6-N7 176°; C5-C6-N7-C8 179°; C6-N7-C8-C9 -34°; C1 on C2 axial; C6 on C5 equatorial, 3.47

C[C@@H]1CC[C@@H](CNc2nncs2)C1:

- 1: C4-C5-C6-N7 -62°; C5-C6-N7-C8 -71°; C6-N7-C8-N9 -15°, 0.00
- 2: C4-C5-C6-N7 -179°; C5-C6-N7-C8 70°; C6-N7-C8-N9 15°, 0.05
- 3: C4-C5-C6-N7 -62°; C5-C6-N7-C8 -68°; C6-N7-C8-N9 150°, 0.10
- 4: C4-C5-C6-N7 -179°; C5-C6-N7-C8 68°; C6-N7-C8-N9 -150°, 0.22
- 5: C4-C5-C6-N7 180°; C5-C6-N7-C8 66°; C6-N7-C8-N9 -149°, 0.46

C[C@@H]1CC[C@H](CNc2nncs2)C1:

- 1: C4-C5-C6-N7 -178°; C5-C6-N7-C8 -71°; C6-N7-C8-N9 -14°, 0.00
- 2: C4-C5-C6-N7 61°; C5-C6-N7-C8 72°; C6-N7-C8-N9 15°, 0.08
- 3: C4-C5-C6-N7 60°; C5-C6-N7-C8 68°; C6-N7-C8-N9 -150°, 0.27
- 4: C4-C5-C6-N7 179°; C5-C6-N7-C8 -180°; C6-N7-C8-N9 -156°, 0.47
- 5: C4-C5-C6-N7 62°; C5-C6-N7-C8 -179°; C6-N7-C8-N9 156°, 0.58

C[C@@H]1CC[C@@](CO)(C(=O)O[C@@H](C(N)=O)C(F)(F)F)[C@@H](S(N)(=O)=O)C1:

- 1: C4-C5-C6-O7 52°; C5-C6-O7-H35 74°; C4-C5-C8-O9 162°; C5-C8-O10-C11 -170°; C8-O10-C11-C12 75°; C1 on C2 equatorial; C6 on C5 axial; C8 on C5 equatorial; S20 on C19 axial; hydrogen bond O7-H···O14 1.92 Å; hydrogen bond N21-H···O9 2.10 Å, 0.00
- 2: C4-C5-C6-O7 -162°; C5-C6-O7-H35 -63°; C4-C5-C8-O9 31°; C5-C8-O10-C11 -155°; C8-O10-C11-C12 135°; C1 on C2 equatorial; C6 on C5 axial; C8 on C5 equatorial; S20 on C19 axial; hydrogen bond O7-H···O14 2.19 Å; hydrogen bond N21-H···O9 2.20 Å, 3.22
- 3: C4-C5-C6-O7 161°; C5-C6-O7-H35 80°; C4-C5-C8-O9 104°; C5-C8-O10-C11 180°; C8-O10-C11-C12 104°; hydrogen bond O7-H···O22 1.88 Å; hydrogen bond N13-H···O7 1.96 Å, 4.72
- 4: C4-C5-C6-O7 63°; C5-C6-O7-H35 87°; C4-C5-C8-O9 25°; C5-C8-O10-C11 -175°; C8-O10-C11-C12 138°; hydrogen bond N21-H···O14 1.85 Å, 5.88
- 5: C4-C5-C6-O7 59°; C5-C6-O7-H35 92°; C4-C5-C8-O9 37°; C5-C8-O10-C11 166°; C8-O10-C11-C12 85°; hydrogen bond N21-H···O14 1.86 Å, 6.68